**Enthalpies of isomers (computed, isolated molecules, 298.15 K)**

C5H11F2N (±0.016 eV)

isomer             enthalpy above the lowest of these (eV)
CCC[C@@H](N)C(F)F  0.000
C[C@@H](CN)CC(F)F  0.054
NCCCCC(F)F         0.138
CN(C)C[C@@H](F)CF  0.958

C17H24N2S (±0.013 eV)

isomer                                       enthalpy above the lowest of these (eV)
CN(c1cccnc1)[C@@]12CCCC[C@@]13CC[C@H]3CCS2   0.000
CN(c1cccnc1)[C@@]12CCCC[C@]13CC[C@@H]3CCS2   0.033
CN(c1cccnc1)[C@@]12CCCC[C@@]13CC[C@@H]3CCS2  0.322
CN(c1cccnc1)[C@@]12CCCC[C@]13CC[C@H]3CCS2    1.607

C8H9NO (±0.009 eV)

isomer                     enthalpy above the lowest of these (eV)
C=C[C@@H]1N[C@H]1c1ccco1   0.000
C=C[C@@H]1N[C@@H]1c1ccco1  0.047

C10H9ClN2O2 (±0.011 eV)

isomer                                  enthalpy above the lowest of these (eV)
N[C@@H]1C(=O)NC(=O)[C@H]1c1ccc(Cl)cc1   0.000
N[C@@H]1C(=O)NC(=O)[C@@H]1c1ccc(Cl)cc1  0.051

C5H10N2OS (±0.008 eV)

isomer                   enthalpy above the lowest of these (eV)
CS[C@@H]1C[N@]1NC(C)=O   0.000
CS[C@@H]1C[N@@]1NC(C)=O  0.029

C13H13N (±0.03 eV)

isomer                  enthalpy above the lowest of these (eV)
c1ccc2nc3c(cc2c1)CCCC3  0.000
c1ccc2c3c(cnc2c1)CCCC3  0.044
c1cc2cc3c(cc2cn1)CCCC3  0.139
c1cc2ccc3c(c2cn1)CCCC3  0.142
c1ccc2c3c(ccc2c1)CCNC3  0.376
C=Cc1ccc2ccnc(CC)c2c1   0.781